Electron affinities of radicals (calculated, gas phase, 298.15 K, from a machine-learned potential, ±0.03 eV):

{"radical": "C=C[C](OC(=O)Cc1ccc(Cl)cc1)C(N)=O", "anion": "C=C[C-](OC(=O)Cc1ccc(Cl)cc1)C(N)=O", "electron_affinity_ev": 1.872}
{"radical": "C=CC(OC(=O)[CH]c1ccc(Cl)cc1)C(N)=O", "anion": "C=CC(OC(=O)[CH-]c1ccc(Cl)cc1)C(N)=O", "electron_affinity_ev": 2.663}
{"radical": "C=CC(OC(=O)Cc1ccc(Cl)cc1)C([NH])=O", "anion": "C=CC(OC(=O)Cc1ccc(Cl)cc1)C([NH-])=O", "electron_affinity_ev": 3.558}